Bond strengths, calculated (isolated molecules, 298.15 K, some bonds left out, ±2 kJ/mol):

CS(=O)(=O)C(O)C(=O)OCBr:

| bond | radicals formed | bond dissociation enthalpy (kJ/mol) |
| --- | --- | --- |
| C-H | [CH2]S(=O)(=O)C(O)C(=O)OCBr + hydrogen atom ([H]) | 439 |
| C-H | CS(=O)(=O)C(O)C(=O)O[CH]Br + hydrogen atom ([H]) | 421 |
| C-O | CS(=O)(=O)C(O)[C]=O + [O]CBr | 410 |
| C-O | CS(=O)(=O)[CH]C(=O)OCBr + hydroxyl radical ([OH]) | 393 |
| C-O | CS(=O)(=O)C(O)C([O])=O + [CH2]Br | 378 |
| C-H | CS(=O)(=O)[C](O)C(=O)OCBr + hydrogen atom ([H]) | 375 |
| C-C | CS(=O)(=O)[CH]O + O=[C]OCBr | 353 |
| C-S | methyl radical ([CH3]) + O=C(OCBr)C(O)[S](=O)=O | 300 |
| C-Br | [CH2]OC(=O)C(O)S(C)(=O)=O + bromine atom ([Br]) | 285 |
| C-S | C[S](=O)=O + O=C([CH]O)OCBr | 217 |

FC(F)(F)c1nc(-c2ccccc2)cs1:

| bond | radicals formed | bond dissociation enthalpy (kJ/mol) |
| --- | --- | --- |
| C-C | FC(F)(F)c1n[c]cs1 + phenyl radical ([c]1ccccc1) | 509 |
| C-H | FC(F)(F)c1nc(-c2ccccc2)[c]s1 + hydrogen atom ([H]) | 492 |
| C-F | fluorine atom ([F]) + F[C](F)c1nc(-c2ccccc2)cs1 | 485 |
| C-H | FC(F)(F)c1nc(-c2cc[c]cc2)cs1 + hydrogen atom ([H]) | 473 |
| C-H | FC(F)(F)c1nc(-c2c[c]ccc2)cs1 + hydrogen atom ([H]) | 472 |
| C-H | FC(F)(F)c1nc(-c2[c]cccc2)cs1 + hydrogen atom ([H]) | 469 |
| C-C | F[C](F)F + [c]1nc(-c2ccccc2)cs1 | 438 |

C=CCS(=O)(=O)NCC(C)(C)C:

| bond | radicals formed | bond dissociation enthalpy (kJ/mol) |
| --- | --- | --- |
| C-H | [CH]=CCS(=O)(=O)NCC(C)(C)C + hydrogen atom ([H]) | 466 |
| C-H | C=[C]CS(=O)(=O)NCC(C)(C)C + hydrogen atom ([H]) | 456 |
| C-C | vinyl radical ([CH]=C) + [CH2]S(=O)(=O)NCC(C)(C)C | 432 |
| C-H | [CH2]C(C)(C)CNS(=O)(=O)CC=C + hydrogen atom ([H]) | 428 |
| N-H | C=CCS(=O)(=O)[N]CC(C)(C)C + hydrogen atom ([H]) | 419 |
| C-H | C=CCS(=O)(=O)N[CH]C(C)(C)C + hydrogen atom ([H]) | 398 |
| C-N | C=CCS([NH])(=O)=O + [CH2]C(C)(C)C | 381 |
| C-C | C=CCS(=O)(=O)NC[C](C)C + methyl radical ([CH3]) | 369 |
| C-H | C=C[CH]S(=O)(=O)NCC(C)(C)C + hydrogen atom ([H]) | 368 |
| C-C | [CH2]NS(=O)(=O)CC=C + tert-butyl radical (C[C](C)C) | 348 |
| N-S | C=CC[S](=O)=O + CC(C)(C)C[NH] | 315 |
| C-S | allyl radical ([CH2]C=C) + CC(C)(C)CN[S](=O)=O | 253 |